(CdO)4 clusters by shape (±0.4 kcal/mol), calculated:

shape      neighbours per atom  length × width × height (Å)  energy above the lowest (kcal/mol)
flat ring  2.0                  4.3 × 4.3 × 0.0              0.0
cube       3.0                  2.7 × 2.7 × 2.3              33.8

Lowest (Å):
Cd 0.004 0.062 1.260
O -0.025 -1.600 2.345
Cd -0.032 -0.889 4.198
O -0.034 0.197 5.860
O 0.033 1.914 0.547
Cd 0.033 3.001 2.208
O 0.026 3.711 4.062
Cd -0.005 2.049 5.147

(SrO)16 clusters by shape (±0.4 kcal/mol):

| shape | neighbours per atom | length × width × height (Å) | energy above the lowest of the shapes tried (kcal/mol) |
| --- | --- | --- | --- |
| hollow cage | 3.0 | 8.0 × 7.3 × 7.3 | 112.6 |
| stack of 4 rings of 8 atoms | 3.5 | 7.3 × 6.0 × 5.9 | 76.5 |
| block of 2 × 4 × 4 atoms | 4.0 | 7.5 × 7.5 × 2.6 | 0.0 |

Lowest (Å):
32
Sr16O16
Sr      0.171      0.364      0.367
O       0.202      0.320      2.721
Sr      0.074      0.255      5.204
O       0.282      0.412      7.547
O       0.195      2.719      0.327
Sr      0.025      2.756      2.763
O       0.127      2.714      5.249
Sr      0.071      2.754      7.707
Sr      0.059      5.202      0.265
O       0.117      5.242      2.724
Sr      0.027      5.200      5.211
O       0.197      5.239      7.647
O       0.261      7.545      0.426
Sr      0.056      7.701      2.770
O       0.194      7.636      5.251
Sr      0.167      7.595      7.605
O       2.399      0.422      0.418
Sr      2.608      0.262      2.761
O       2.480      0.322      5.244
Sr      2.510      0.362      7.599
Sr      2.601      2.766      0.262
O       2.545      2.720      2.720
Sr      2.647      2.758      5.207
O       2.477      2.717      7.643
O       2.464      5.248      0.326
Sr      2.635      5.206      2.761
O       2.545      5.244      5.249
Sr      2.603      5.200      7.709
Sr      2.489      7.604      0.370
O       2.462      7.642      2.724
Sr      2.600      7.701      5.206
O       2.395      7.542      7.550

(TlF)18 clusters by shape (machine-learned potential, ±1.7 kJ/mol):

| shape | neighbours per atom | length × width × height (Å) | energy above the lowest of the shapes tried (kJ/mol) |
| --- | --- | --- | --- |
| hollow cage | 3.0 | 9.8 × 8.1 × 7.8 | 115 |
| irregular | 2.7 | 11.4 × 7.9 × 6.0 | 0 |

Lowest (Å):
F (-0.19, 1.34, -6.00); Tl (-0.01, 2.98, -4.26); Tl (-1.83, -0.39, -5.06); F (-1.65, 1.39, -3.45); Tl (1.88, 0.29, -6.05); F (1.83, 1.40, -3.82); F (-1.82, -2.05, -3.04); F (0.59, -1.31, -4.76); Tl (-0.05, -3.40, -3.76); Tl (-2.42, 2.23, -1.40); Tl (-2.86, -2.18, -0.93); F (-2.14, 0.11, -0.22); Tl (2.44, 2.63, -1.53); F (-0.06, 2.83, -1.21); Tl (2.74, -0.87, -2.86); F (2.27, 0.38, -0.91); F (1.19, -2.44, -1.89); F (-1.02, -3.45, 0.09); Tl (1.29, -4.04, -0.18); Tl (-3.19, 0.69, 1.88); Tl (-1.00, -3.50, 2.50); F (-2.14, -1.37, 2.59); Tl (-0.04, 4.18, 0.78); F (-1.40, 2.40, 1.75); Tl (0.50, 0.16, 0.90); F (1.78, 2.67, 1.04); F (1.15, -2.52, 1.77); F (0.18, -1.61, 4.64); Tl (2.39, -2.06, 3.77); Tl (-2.15, -1.26, 5.03); Tl (-1.48, 3.33, 4.02); F (-1.47, 0.99, 4.59); Tl (3.01, 2.57, 3.06); F (0.84, 2.90, 4.09); F (2.12, 0.31, 3.38); Tl (0.86, 0.79, 5.47)

(TlF)6 clusters by shape (from a machine-learned potential, ±0.4 kcal/mol):

| shape | neighbours per atom | length × width × height (Å) | energy above the lowest (kcal/mol) |
| --- | --- | --- | --- |
| flat ring | 2.0 | 8.9 × 7.8 × 0.1 | 49.3 |
| bent sheet | 2.7 | 9.8 × 3.2 × 1.6 | 22.9 |
| six-sided drum | 3.0 | 5.2 × 4.5 × 2.8 | 0.0 |

Lowest (Å):
12
Tl6F6
Tl      2.586      0.002     -0.337
F       1.032      1.803      0.027
Tl     -1.304      2.259     -0.315
F      -2.093      0.010      0.023
Tl     -1.312     -2.235     -0.348
F       1.025     -1.794      0.015
F       2.079     -0.007      2.061
Tl      1.297      2.239      2.424
F      -1.045      1.800      2.078
Tl     -2.604     -0.002      2.418
F      -1.062     -1.813      2.053
Tl      1.278     -2.251      2.409